Conformers of N#C/C=C/C=C/C=C\Cl, calculated (gas phase, atoms numbered as in the SMILES, hydrogens last, from a machine-learned potential, ±0.4 kJ/mol)

conformer,shape,energy above the lowest (kJ/mol)
1,C3-C4-C5-C6 -180°; C5-C6-C7-C8 -180°,0.00
2,C3-C4-C5-C6 -24°; C5-C6-C7-C8 180°,13.33
3,C3-C4-C5-C6 -180°; C5-C6-C7-C8 -3°,14.30